# Vibrations, calculated (isolated molecules, harmonic)

## C=C(N)c1nnc(OCN)c2c(OC)c(C)cc(C)c12, C14H18N4O2

Vibrational wavenumbers, cm⁻¹: 30, 52, 65, 73, 90, 95, 116, 133, 147, 164, 179, 185, 220, 230, 242, 280, 303, 305, 314, 331, 356, 390, 409, 423, 444, 465, 478, 502, 518, 535, 564, 608, 637, 673, 685, 706, 717, 747, 752, 783, 820, 822, 832, 838, 893, 906, 939, 952, 993, 1020, 1035, 1050, 1054, 1064, 1066, 1118, 1157, 1176, 1178, 1196, 1226, 1242, 1280, 1284, 1324, 1331, 1373, 1394, 1402, 1407, 1422, 1427, 1437, 1443, 1471, 1481, 1484, 1490, 1499, 1499, 1501, 1503, 1510, 1519, 1575, 1616, 1642, 1651, 1668, 1699, 3023, 3046, 3049, 3100, 3103, 3113, 3122, 3132, 3134, 3152, 3154, 3163, 3163, 3252, 3535, 3536, 3628, 3640
Zero-point energy: 818.8 kJ/mol
Entropy at 298.15 K (vibrations below 60 cm^-1 counted as 60): 599.8 J/(mol K)
Rotational constants (GHz): 0.416, 0.325, 0.200

## COC(=O)CC(=C=O)C(C)C, C8H12O3

Vibrational wavenumbers, cm⁻¹: 22, 32, 56, 103, 138, 148, 167, 219, 247, 260, 268, 312, 355, 392, 424, 488, 539, 579, 677, 710, 749, 900, 904, 933, 947, 974, 1038, 1091, 1143, 1174, 1186, 1210, 1218, 1229, 1244, 1347, 1362, 1370, 1403, 1421, 1433, 1461, 1479, 1495, 1497, 1501, 1509, 1512, 1518, 1802, 2175, 3030, 3031, 3039, 3053, 3066, 3096, 3104, 3110, 3111, 3122, 3148, 3181
Zero-point energy: 499.2 kJ/mol
Entropy at 298.15 K (vibrations below 60 cm^-1 counted as 60): 467.7 J/(mol K)
Rotational constants (GHz): 1.714, 0.622, 0.536

## CCOB(O)c1nncc(O[C@](Cl)(CC)NC)n1, C9H16BClN4O3

Vibrational wavenumbers, cm⁻¹: 25, 38, 51, 77, 80, 98, 108, 111, 144, 149, 187, 195, 221, 228, 240, 259, 292, 297, 317, 351, 384, 406, 417, 427, 459, 494, 512, 551, 564, 654, 701, 707, 723, 730, 794, 799, 814, 816, 863, 890, 926, 930, 978, 1013, 1024, 1042, 1089, 1099, 1110, 1119, 1140, 1160, 1166, 1188, 1192, 1207, 1263, 1285, 1311, 1338, 1348, 1393, 1396, 1398, 1421, 1423, 1444, 1464, 1483, 1491, 1496, 1503, 1506, 1508, 1518, 1520, 1537, 1546, 1578, 1586, 3007, 3033, 3058, 3063, 3071, 3105, 3106, 3116, 3118, 3133, 3134, 3144, 3147, 3206, 3571, 3772
Zero-point energy: 712.4 kJ/mol
Entropy at 298.15 K (vibrations below 60 cm^-1 counted as 60): 590.2 J/(mol K)
Rotational constants (GHz): 0.571, 0.279, 0.227

## COC[C@H](CN)Cc1ccncc1, C10H16N2O

Vibrational wavenumbers, cm⁻¹: 27, 49, 61, 79, 95, 126, 170, 206, 228, 244, 263, 306, 346, 386, 424, 470, 481, 540, 615, 678, 754, 804, 838, 849, 874, 888, 929, 939, 980, 1003, 1003, 1009, 1030, 1087, 1091, 1098, 1134, 1147, 1149, 1177, 1188, 1225, 1238, 1246, 1248, 1268, 1286, 1320, 1332, 1351, 1368, 1390, 1428, 1432, 1446, 1481, 1497, 1500, 1513, 1520, 1531, 1532, 1608, 1649, 1660, 2958, 2994, 3002, 3021, 3035, 3046, 3051, 3054, 3095, 3138, 3166, 3168, 3185, 3188, 3502, 3588
Zero-point energy: 664.1 kJ/mol
Entropy at 298.15 K (vibrations below 60 cm^-1 counted as 60): 489.0 J/(mol K)
Rotational constants (GHz): 1.358, 0.396, 0.348